Geometry, computed (isolated molecules, Å, at the energy minimum)

17
C4H9ClN2O
C 0.61 -0.51 -0.82
H -0.45 0.07 2.00
N 0.11 0.45 0.01
H -2.57 0.17 0.18
C -0.99 1.25 -0.53
Cl 0.93 -2.63 0.85
N -2.25 0.57 -0.70
H 2.07 -2.01 -1.11
H 0.44 1.57 1.72
C 1.67 -1.45 -0.27
C 0.36 0.53 1.43
O 0.25 -0.62 -1.98
H 1.28 0.02 1.70
H -0.68 1.62 -1.51
H -1.12 2.09 0.14
H 2.47 -0.95 0.26
H -2.14 -0.18 -1.36
SMILES: CN(CN)C(=O)CCl